# Isomers of C15H19F3, computed (isolated molecules, 298.15 K, machine-learned potential, ±0.8 kcal/mol)

| isomer | relative enthalpy (kcal/mol) |
| --- | --- |
| CC(C)[C@@H]1CC[C@@H](c2ccc(C(F)(F)F)cc2)C1 | 0.0 |
| FC(F)(F)c1ccccc1CCCC1CCCC1 | 4.3 |